Geometry, calculated (gas phase, Å, at the energy minimum):

21
C8H10F2O
H 2.066 0.147 2.430
H -1.669 -2.787 -1.860
O -0.818 -0.902 -2.341
H 0.920 2.401 1.234
H -2.165 -1.401 -0.762
C -1.508 1.095 -0.044
H 0.710 -2.182 -1.626
F -2.072 0.331 0.938
H -2.002 0.855 -0.983
C 1.885 0.423 1.391
C 0.485 -0.511 -0.265
H 2.111 -1.667 0.505
C -0.011 0.910 -0.078
C 0.665 1.345 1.235
H 0.334 1.513 -0.924
C 1.536 -0.751 0.525
F -1.793 2.391 0.262
C -1.428 -1.823 -1.432
H -0.029 1.169 2.057
C -0.017 -1.453 -1.285
H 2.799 0.898 1.025

Structure: FC(F)[C@H]1CCC=C1[C@H]1CO1

34
C16H16O2
O 0.480 0.157 -2.145
H 2.688 -0.400 1.465
C -0.842 -2.955 1.410
C -1.870 -1.359 -0.084
C 2.418 0.529 0.980
O -1.272 1.552 -2.097
H 0.428 -2.141 2.941
H 4.135 0.527 -0.302
H -0.018 2.876 0.976
H -1.447 0.694 0.348
H -0.389 1.297 2.732
C -0.827 0.441 -2.245
H -2.101 -3.489 -0.244
C 1.704 2.885 -0.304
C 0.314 0.548 2.366
C -0.432 -0.598 1.723
H -1.029 -1.641 -2.682
H -3.245 -0.149 -1.198
C -1.647 -2.679 0.312
H -2.246 -0.583 -3.422
H 1.415 3.799 -0.803
H 0.883 0.183 3.222
H -3.289 -1.863 -1.605
C 0.896 2.364 0.705
C -0.223 -1.919 2.105
C -1.671 -0.778 -2.518
C 3.229 1.046 -0.022
H 3.502 2.631 -1.451
C 2.872 2.227 -0.671
H -0.681 -3.980 1.716
C 1.241 1.181 1.354
C -2.630 -1.037 -1.342
C -1.281 -0.334 0.650
H 0.935 0.969 -1.871

Structure: O=C(O)CCc1cccc(Cc2ccccc2)c1

26
C9H14O3
H 1.039 -2.169 3.084
O -0.782 2.021 -0.797
H 1.128 1.385 -2.605
H -2.889 -0.161 1.266
O -1.755 0.036 -0.379
C -0.736 0.319 -2.490
H 1.622 -0.862 2.023
H -1.167 0.927 2.810
C 0.780 0.357 -2.707
H 2.584 0.971 -0.722
C -0.914 0.442 1.863
C -2.104 0.510 0.934
C -1.083 0.906 -1.147
H 1.016 -0.467 3.621
C -0.494 -0.979 2.189
C 1.504 -0.526 -1.738
H 2.859 -0.766 -0.144
H -1.119 -0.697 -2.556
H -1.231 0.927 -3.248
H -0.073 0.998 1.449
H -2.474 1.529 0.857
O -1.232 -1.920 2.005
C 2.357 -0.084 -0.815
C 0.883 -1.141 2.774
H 1.293 -1.589 -1.800
H 0.988 0.032 -3.727

Structure: C=CCCC(=O)OCCC(C)=O

26
C12H8N4O2
C -1.485 -0.792 0.332
H 0.330 2.631 0.410
H -2.000 2.480 1.163
O 5.640 1.716 -1.533
C -3.473 -2.121 0.721
C 2.703 -0.204 -0.933
C -0.187 1.680 0.395
C -3.517 0.238 1.220
H -3.984 -3.073 0.697
C 0.497 0.525 -0.064
C 4.042 0.383 -1.258
N 6.061 0.422 -1.907
C -2.169 -2.033 0.305
N 1.830 0.724 -0.469
H -4.033 1.122 1.573
O 2.496 -1.386 -1.094
H -5.182 -1.058 1.510
C -1.484 1.595 0.813
H 0.380 -1.570 -0.447
C -0.138 -0.693 -0.097
C -4.155 -0.975 1.184
C -2.173 0.357 0.795
N 4.360 1.636 -1.132
H -1.644 -2.910 -0.049
H 2.183 1.665 -0.398
N 5.102 -0.360 -1.738

Structure: O=C(Nc1ccc2ccccc2c1)c1nnon1

26
C9H13NO3
H 2.471 0.456 0.747
H 0.281 2.716 -1.292
O -2.059 -0.454 0.635
N -1.416 0.744 0.988
O 0.091 -3.009 -1.603
H -2.765 -4.134 -2.057
C -1.857 -4.429 -1.535
O -1.762 -2.339 -0.485
C 0.162 2.935 1.448
H 0.898 3.731 1.556
H -0.122 2.586 2.439
C -0.225 0.683 0.450
H 1.878 3.137 -0.661
C -0.026 -0.534 -0.271
H 1.602 1.547 -1.376
C 2.007 1.254 1.325
H 0.833 -0.875 -0.811
C 0.764 1.804 0.619
C 1.153 2.330 -0.765
H -0.727 3.343 0.971
C -1.209 -1.168 -0.101
C -1.030 -3.218 -1.247
H 2.740 2.051 1.454
H -1.281 -5.119 -2.139
H 1.750 0.860 2.308
H -2.152 -4.898 -0.599

Structure: CC(=O)Oc1cc(C(C)(C)C)no1

22
C10H10BrN
H -1.208 0.164 -1.783
C -0.101 -0.734 -0.202
C -0.321 2.619 -1.142
H -2.111 0.751 1.069
C -0.059 -1.290 1.078
N 0.026 2.938 -2.198
H 3.161 -1.128 -1.046
C 2.263 -1.175 -0.448
C 1.134 -1.782 1.588
H 0.092 1.789 0.716
H 1.156 -2.215 2.578
C 1.066 -0.682 -0.961
H -0.966 -1.356 1.664
H 3.226 -2.109 1.225
H -1.167 3.021 0.719
C 2.299 -1.724 0.826
H -2.744 1.478 -0.404
C -0.775 2.165 0.172
Br -2.808 -1.438 -0.816
C -1.846 1.074 0.062
C -1.356 -0.121 -0.745
H 1.039 -0.246 -1.951

Structure: N#CCC[C@H](Br)c1ccccc1